**Calculated bond lengths and angles of CC(=O)C[C@@H](CC=O)OC(F)(F)F (gas phase, atoms numbered as in the SMILES, hydrogens last)**

bond: length (Å)
- C1-C2: 1.501
- C2=O3: 1.213
- C2-C4: 1.519
- C4-C5: 1.523
- C5-C6: 1.515
- C6-C7: 1.501
- C7=O8: 1.208
- C5-O9: 1.455
- O9-C10: 1.335
- C10-F11: 1.340
- C10-F12: 1.339
- C10-F13: 1.320

angle: value (degrees)
- C1-C2-O3: 122.4
- C1-C2-C4: 117.2
- O3-C2-C4: 120.3
- C2-C4-C5: 112.1
- C4-C5-C6: 115.3
- C4-C5-O9: 106.7
- C6-C5-O9: 107.6
- C5-C6-C7: 113.3
- C6-C7-O8: 124.3
- C5-O9-C10: 115.4
- O9-C10-F11: 112.6
- O9-C10-F12: 112.5
- O9-C10-F13: 108.6
- F11-C10-F12: 106.3